## Proton affinities, calculated (gas phase, 298.15 K, ±1.9 kJ/mol)

### CC(=O)OCC(=O)O

ion formed: atom, proton affinity (kJ/mol)
CC(=[OH+])OCC(=O)O: O, 830
CC(=O)OCC(O)=[OH+]: O, 803
CC(=O)[OH+]CC(=O)O: O, 760

### CP(C)CC(=O)O

C[PH+](C)CC(=O)O: P, 941
CP(C)CC(O)=[OH+]: O, 831